Conformers (calculated, gas phase, atoms numbered as in the SMILES, hydrogens last, ±0.1 kcal/mol):

O=C(Oc1ccccn1)[C@@H]1C[C@@]2(Br)[C@H](F)SCC[C@@H]2S1:

conformer	shape	ΔE (kcal/mol)
1	O1-C2-O3-C4 5°; C2-O3-C4-C5 66°; O1-C2-C10-C11 -29°; C11 on C12 equatorial; Br13 on C12 axial; F15 on C14 equatorial; S20 on C19 equatorial	0.00
2	O1-C2-O3-C4 1°; C2-O3-C4-C5 80°; O1-C2-C10-C11 -25°; C11 on C12 equatorial; Br13 on C12 axial; F15 on C14 equatorial; S20 on C19 equatorial	0.06
3	O1-C2-O3-C4 -2°; C2-O3-C4-C5 -69°; O1-C2-C10-C11 145°; C11 on C12 equatorial; Br13 on C12 axial; F15 on C14 equatorial; S20 on C19 equatorial	0.33
4	O1-C2-O3-C4 7°; C2-O3-C4-C5 -103°; O1-C2-C10-C11 -27°; C11 on C12 equatorial; Br13 on C12 axial; F15 on C14 equatorial; S20 on C19 equatorial	1.23

O=C(Oc1ccccn1)[C@@H]1C[C@@]2(Br)[C@H](F)SCC[C@H]2S1:

conformer	shape	ΔE (kcal/mol)
1	O1-C2-O3-C4 4°; C2-O3-C4-C5 67°; O1-C2-C10-C11 -23°; C11 on C12 axial; Br13 on C12 equatorial; F15 on C14 axial; S20 on C19 equatorial	0.00
2	O1-C2-O3-C4 2°; C2-O3-C4-C5 80°; O1-C2-C10-C11 -18°; C11 on C12 axial; Br13 on C12 equatorial; F15 on C14 axial; S20 on C19 equatorial	0.06
3	O1-C2-O3-C4 0°; C2-O3-C4-C5 -90°; O1-C2-C10-C11 146°; C11 on C12 axial; Br13 on C12 equatorial; F15 on C14 axial; S20 on C19 equatorial	0.71
4	O1-C2-O3-C4 11°; C2-O3-C4-C5 -110°; O1-C2-C10-C11 18°; C11 on C12 equatorial; Br13 on C12 axial; F15 on C14 equatorial; S20 on C19 axial	1.20
5	O1-C2-O3-C4 -3°; C2-O3-C4-C5 -68°; O1-C2-C10-C11 -138°; C11 on C12 equatorial; Br13 on C12 axial; F15 on C14 equatorial; S20 on C19 axial	1.66